One bond to hydrogen stretched or pressed, calculated positions (Å) and forces (eV/Å, ±0.009). Atoms in the order of the SMILES, hydrogens last

molecule,bond,relaxed length (Å),length (Å),"force on H, away from its neighbour (eV/Å)",energy above the relaxed shape (eV)
CC#CC=C=CCN(C)C,C9–H18,1.088,1.306,-3.952,0.528
COC(=O)CN(C)/C=C\S,C1–H11,1.086,1.194,-2.672,0.160

# CC#CC=C=CCN(C)C

atom x y z Fx Fy Fz
C1 -1.115 3.355 -3.225 0.025 0.008 -0.002
C2 -0.073 2.600 -2.539 0.001 -0.003 0.006
C3 0.783 1.972 -1.961 -0.006 0.001 -0.013
C4 1.818 1.233 -1.312 0.002 0.011 -0.023
C5 1.657 0.640 -0.149 0.005 -0.011 0.017
C6 1.492 0.031 0.994 0.003 0.004 0.009
C7 1.017 -1.391 1.117 0.017 0.034 -0.041
N8 -0.192 -1.480 1.924 -0.258 -0.020 0.088
C9 -1.316 -0.864 1.239 -2.615 -0.229 2.015
C10 -0.489 -2.872 2.213 -0.019 -0.021 0.017
H11 -2.101 3.029 -2.903 -0.021 -0.007 0.008
H12 -1.023 4.420 -3.016 0.000 0.002 0.006
H13 -1.045 3.215 -4.302 0.000 -0.004 -0.010
H14 2.777 1.163 -1.812 -0.004 0.005 0.004
H15 1.693 0.560 1.919 -0.004 -0.002 -0.002
H16 0.871 -1.819 0.113 0.003 0.004 0.000
H17 1.791 -1.978 1.617 -0.035 0.007 0.000
H18 -2.377 -0.938 1.997 3.196 0.238 -2.312
H19 -1.536 -1.361 0.281 -0.180 -0.043 0.126
H20 -1.102 0.183 1.038 -0.142 0.012 0.121
H21 -0.670 -3.459 1.298 0.000 0.004 0.015
H22 0.342 -3.322 2.753 0.021 -0.001 -0.008
H23 -1.379 -2.930 2.838 0.013 0.011 -0.020

# COC(=O)CN(C)/C=C\S

atom x y z Fx Fy Fz
C1 -1.081 3.330 0.057 0.085 -0.071 -2.406
O2 -1.232 1.984 0.525 0.021 0.107 -0.084
C3 -0.247 1.152 0.152 0.028 -0.003 -0.022
O4 0.701 1.488 -0.509 -0.016 -0.020 0.022
C5 -0.517 -0.249 0.672 0.018 0.019 0.020
N6 0.516 -1.213 0.368 -0.007 0.003 0.020
C7 1.775 -0.964 1.056 -0.004 0.009 -0.024
C8 0.670 -1.483 -1.009 0.012 -0.003 -0.041
C9 -0.212 -2.193 -1.723 0.005 0.001 0.008
S10 -1.648 -2.964 -1.081 -0.006 -0.001 -0.004
H11 -1.026 3.348 -1.136 -0.125 -0.012 2.669
H12 -0.173 3.769 0.462 0.031 -0.005 -0.096
H13 -1.956 3.861 0.411 -0.021 -0.001 -0.083
H14 -1.468 -0.573 0.247 -0.019 -0.014 -0.009
H15 -0.657 -0.189 1.752 0.001 -0.003 -0.013
H16 2.273 -0.055 0.707 0.002 -0.009 0.002
H17 1.582 -0.876 2.123 -0.004 0.006 0.023
H18 2.435 -1.814 0.902 0.003 -0.001 -0.001
H19 1.559 -1.098 -1.496 -0.001 -0.003 0.007
H20 -0.058 -2.336 -2.782 -0.002 0.003 0.010
H21 -1.231 -2.923 0.193 0.002 0.000 0.002